Bond lengths and angles, computed (gas phase, atoms numbered as in the SMILES, hydrogens last)

O=[N+]([O-])c1n[nH]c(C[C@@]2(O)C[C@H](O)OCN2)n1:

bond,length (Å)
O1=N2,1.219
N2-O3,1.219
N2-C4,1.455
C4:N5,1.315
N5:N6,1.344
N6:C7,1.347
C7-C8,1.486
C8-C9,1.523
C9-O10,1.417
C9-C11,1.531
C11-C12,1.521
C12-O13,1.421
C12-O14,1.400
O14-C15,1.435
C15-N16,1.432
C7:N17,1.323
N17:C4,1.347
N16-C9,1.462
N6-H18,1.007
C8-H19,1.088
C8-H20,1.090
O10-H21,0.966
C11-H22,1.090
C11-H23,1.090
C12-H24,1.089
O13-H25,0.961
C15-H26,1.089
C15-H27,1.084
N16-H28,1.013

angle,value (degrees)
O1-N2-O3,126.3
O1-N2-C4,116.7
O3-N2-C4,117.0
N2-C4-N5,120.6
N2-C4-N17,122.2
N5-C4-N17,117.2
C4-N5-N6,100.5
N5-N6-C7,111.2
N6-C7-C8,124.0
N6-C7-N17,109.4
C8-C7-N17,126.6
C7-C8-C9,112.8
C8-C9-O10,106.4
C8-C9-C11,112.5

O=[N+]([O-])c1n[nH]nc1/C=C/OC(F)(F)F:

bond,length (Å)
O1=N2,1.227
N2-O3,1.216
N2-C4,1.442
C4:N5,1.328
N5:N6,1.309
N6:N7,1.324
N7:C8,1.339
C8-C9,1.452
C9=C10,1.330
C10-O11,1.376
O11-C12,1.352
C12-F13,1.332
C12-F14,1.332
C12-F15,1.314
C8:C4,1.407
N6-H16,1.005
C9-H17,1.078
C10-H18,1.080

angle,value (degrees)
O1-N2-O3,125.9
O1-N2-C4,116.0
O3-N2-C4,118.2
N2-C4-N5,120.1
N2-C4-C8,129.2
N5-C4-C8,110.7
C4-N5-N6,101.9
N5-N6-N7,117.4
N6-N7-C8,103.8
N7-C8-C9,122.9
N7-C8-C4,106.2
C9-C8-C4,130.9
C8-C9-C10,121.0
C9-C10-O11,119.0

O=[N+]([O-])c1nc(/C=N/O)ns1:

bond,length (Å)
O1=N2,1.211
N2-O3,1.227
N2-C4,1.460
C4:N5,1.290
N5:C6,1.370
C6-C7,1.458
C7=N8,1.277
N8-O9,1.385
C6:N10,1.323
N10:S11,1.639
S11:C4,1.703
C7-H12,1.084
O9-H13,0.961

angle,value (degrees)
O1-N2-O3,127.1
O1-N2-C4,118.5
O3-N2-C4,114.4
N2-C4-N5,123.9
N2-C4-S11,121.0
N5-C4-S11,115.1
C4-N5-C6,106.5
N5-C6-C7,122.3
N5-C6-N10,119.0
C7-C6-N10,118.7
C6-C7-N8,119.4
C7-N8-O9,110.3
C6-N10-S11,108.6
N10-S11-C4,90.8

O=[N+]([O-])c1nc(/C=N\O)ns1:

bond,length (Å)
O1=N2,1.226
N2-O3,1.210
N2-C4,1.461
C4:N5,1.290
N5:C6,1.372
C6-C7,1.457
C7=N8,1.288
N8-O9,1.360
C6:N10,1.327
N10:S11,1.641
S11:C4,1.701
C7-H12,1.079
O9-H13,0.976

angle,value (degrees)
O1-N2-O3,127.3
O1-N2-C4,114.3
O3-N2-C4,118.4
N2-C4-N5,124.1
N2-C4-S11,120.5
N5-C4-S11,115.4
C4-N5-C6,106.8
N5-C6-C7,119.0
N5-C6-N10,118.1
C7-C6-N10,122.9
C6-C7-N8,128.3
C7-N8-O9,118.6
C6-N10-S11,109.3
N10-S11-C4,90.4

O=[N+]([O-])c1nc(/C=N\c2ccccn2)ccc1S(=O)(=O)CF:

bond,length (Å)
O1=N2,1.211
N2-O3,1.224
N2-C4,1.479
C4:N5,1.312
N5:C6,1.340
C6-C7,1.487
C7=N8,1.272
N8-C9,1.408
C9:C10,1.396
C10:C11,1.385
C11:C12,1.392
C12:C13,1.388
C13:N14,1.337
C6:C15,1.394
C15:C16,1.384
C16:C17,1.392
C17-S18,1.774
S18=O19,1.428
S18=O20,1.428
S18-C21,1.791
C21-F22,1.366
C17:C4,1.391
N14:C9,1.333
C7-H23,1.086
C10-H24,1.080
C11-H25,1.081
C12-H26,1.079
C13-H27,1.082
C15-H28,1.079
C16-H29,1.080
C21-H30,1.086
C21-H31,1.090

angle,value (degrees)
O1-N2-O3,126.8
O1-N2-C4,117.4
O3-N2-C4,115.7
N2-C4-N5,113.5
N2-C4-C17,121.3
N5-C4-C17,125.2
C4-N5-C6,117.6
N5-C6-C7,113.6
N5-C6-C15,122.3
C7-C6-C15,123.9
C6-C7-N8,128.6
C7-N8-C9,120.9
N8-C9-C10,118.3
N8-C9-N14,117.9

O=[N+]([O-])c1nc(CN[C@@H]2CCCO2)cs1:

bond,length (Å)
O1=N2,1.227
N2-O3,1.213
N2-C4,1.459
C4:N5,1.290
N5:C6,1.374
C6-C7,1.502
C7-N8,1.457
N8-C9,1.455
C9-C10,1.519
C10-C11,1.536
C11-C12,1.538
C12-O13,1.432
C6:C14,1.369
C14:S15,1.710
S15:C4,1.710
O13-C9,1.409
C7-H16,1.088
C7-H17,1.089
N8-H18,1.013
C9-H19,1.095
C10-H20,1.088
C10-H21,1.088
C11-H22,1.087
C11-H23,1.087
C12-H24,1.087
C12-H25,1.090
C14-H26,1.077

angle,value (degrees)
O1-N2-O3,126.5
O1-N2-C4,115.3
O3-N2-C4,118.2
N2-C4-N5,123.1
N2-C4-S15,119.2
N5-C4-S15,117.7
C4-N5-C6,109.2
N5-C6-C7,118.7
N5-C6-C14,114.5
C7-C6-C14,126.8
C6-C7-N8,113.7
C7-N8-C9,113.3
N8-C9-C10,109.7
N8-C9-O13,109.5